Computed isomers (isolated molecules, 298.15 K)

**C5H7NO3 (±0.19 kcal/mol)**

isomer	enthalpy above the lowest of these (kcal/mol)
N/C=C\C(=O)CC(=O)O	0.0
N/C=C/C(=O)CC(=O)O	4.2

**C14H28N4O3 (±0.3 kcal/mol)**

isomer	enthalpy above the lowest of these (kcal/mol)
CN(C)[C@H]1NCC[C@@H]1NC(=O)CO[C@@H]1CC[C@H](NO)CC1	2.1
CN(C)[C@H]1NCC[C@H]1NC(=O)CO[C@@H]1CC[C@@H](NO)CC1	2.7
CN(C)[C@H]1NCC[C@@H]1NC(=O)CO[C@@H]1CC[C@@H](NO)CC1	1.8
CN(C)[C@H]1NCC[C@H]1NC(=O)CO[C@@H]1CC[C@H](NO)CC1	0.0

**C10H13F3OS (±0.2 kcal/mol)**

isomer	enthalpy above the lowest of these (kcal/mol)
FC(F)(F)O[C@]12CS[C@@H]1C[C@H]1CC[C@@H]1C2	17.3
FC(F)(F)O[C@]12CS[C@H]1C[C@H]1CC[C@H]1C2	0.0
FC(F)(F)O[C@]12CS[C@H]1C[C@@H]1CC[C@H]1C2	5.7
FC(F)(F)O[C@]12CS[C@H]1C[C@H]1CC[C@@H]1C2	10.0

**C16H21NO3S3 (±0.3 kcal/mol)**

isomer	enthalpy above the lowest of these (kcal/mol)
O=S(=O)(Nc1ccccc1)[C@H]1C[C@H]2CC[C@H]3CSC[C@]32[C@@H](O)S1	3.6
O=S(=O)(Nc1ccccc1)[C@H]1C[C@H]2CC[C@@H]3CSC[C@@]32[C@@H](O)S1	0.0
O=S(=O)(Nc1ccccc1)[C@H]1C[C@@H]2CC[C@H]3CSC[C@@]32[C@H](O)S1	23.0
O=S(=O)(Nc1ccccc1)[C@H]1C[C@@H]2CC[C@H]3CSC[C@]32[C@H](O)S1	2.7

**C16H17NO2S (±0.9 kcal/mol)**

isomer	enthalpy above the lowest of these (kcal/mol)
O=S(=O)(Nc1ccccc1)[C@H]1CCCc2ccccc21	13.3
CCOc1cccc(S)c1C(=O)Nc1cccc(C)c1	12.4
CSc1cccc(O)c1CCc1ccc(C(N)=O)cc1	0.0

**C12H28N3O4PS (±0.3 kcal/mol)**

isomer	enthalpy above the lowest of these (kcal/mol)
CN(CCO)[C@H]1OCC[C@](C)(CN)[C@@]1(P(C)C)S(N)(=O)=O	5.7
CN(CCO)[C@H]1OCC[C@](C)(CN)[C@]1(P(C)C)S(N)(=O)=O	0.0
CN(CCO)[C@H]1OCC[C@@](C)(CN)[C@]1(P(C)C)S(N)(=O)=O	4.9
CN(CCO)[C@H]1OCC[C@@](C)(CN)[C@@]1(P(C)C)S(N)(=O)=O	4.5